## Heats of reaction (computed, isolated molecules, 298.15 K, ±0.8 kcal/mol)

reaction: type, ΔH (kcal/mol)
COc1cc2ccc(C(C)C)cc2o1 + O[N+](=O)[O-] → COc1oc2cc(C(C)C)ccc2c1[N+](=O)[O-] + O: nitration of the aromatic ring with nitric acid, -26.8
COc1cc2ccc(C(C)C)cc2o1 + ClCl → COc1cc2ccc(C(C)(C)Cl)cc2o1 + Cl: chlorination of a saturated carbon, -31.4
COc1cc2ccc(C(C)C)cc2o1 + ClCl → COc1oc2cc(C(C)C)ccc2c1Cl + Cl: chlorination of the aromatic ring, -24.2
COc1cc2ccc(C(C)C)cc2o1 + ClCl → COc1cc2ccc(C(C)CCl)cc2o1 + Cl: chlorination of a saturated carbon, -29.1